Tautomers (calculated, gas phase, 298.15 K, ±3 kJ/mol):

tautomer A: tautomer B | ΔH (A to B) (kJ/mol) | ΔG (A to B) (kJ/mol)
- C=C(O)Oc1ccc2c(N)c[nH]c2c1: CC(=O)Oc1ccc2c(N)c[nH]c2c1 | -100.2 | -102.1
- C=C(O)Oc1ccc2c(O)c[nH]c2c1: CC(=O)Oc1ccc2c(O)c[nH]c2c1 | -100.5 | -102.5
- CC(=O)Oc1ccc2c(c1)=NCC=2O: CC(=O)Oc1ccc2c(O)c[nH]c2c1 | -87.1 | -91.9
- C=C(O)Oc1ccc2c(c1)NCC2=O: CC(=O)Oc1ccc2c(O)c[nH]c2c1 | -85.9 | -92.6
- CC(=O)Oc1ccc2c(c1)NCC2=O: CC(=O)Oc1ccc2c(O)c[nH]c2c1 | 17.0 | 12.2
- C=C(O)Oc1ccc2c(OC(C)=O)c[nH]c2c1: CC(=O)Oc1ccc2c(OC(C)=O)c[nH]c2c1 | -100.5 | -102.8
- C=C(O)Oc1ccc2c(OC(=C)O)c[nH]c2c1: CC(=O)Oc1ccc2c(OC(C)=O)c[nH]c2c1 | -217.0 | -220.2
- C=C(O)Oc1c[nH]c2cc(OC(C)=O)ccc12: CC(=O)Oc1ccc2c(OC(C)=O)c[nH]c2c1 | -106.8 | -108.3
- C=C(O)Oc1ccc2c(c1)=NCC=2S: CC(=O)Oc1ccc2c(S)c[nH]c2c1 | -202.1 | -202.3
- CC(=O)Oc1ccc2c(c1)=NCC=2S: CC(=O)Oc1ccc2c(S)c[nH]c2c1 | -103.7 | -102.1
- CC(=O)Oc1ccc2c(c1)NCC2=S: CC(=O)Oc1ccc2c(S)c[nH]c2c1 | -34.4 | -35.9
- C=C(O)Oc1ccc2c(S)c[nH]c2c1: CC(=O)Oc1ccc2c(S)c[nH]c2c1 | -100.9 | -102.5
- CC(=O)Oc1ccc2c(c1)N=CC2=[N+]([O-])O: CC(=O)Oc1ccc2c([N+](=O)[O-])c[nH]c2c1 | -68.1 | -67.1
- C=C(O)Oc1ccc2c(c1)N=CC2[N+](=O)[O-]: CC(=O)Oc1ccc2c([N+](=O)[O-])c[nH]c2c1 | -167.5 | -167.9
- C=C(O)Oc1ccc2c(c1)N=CC2=[N+]([O-])O: CC(=O)Oc1ccc2c([N+](=O)[O-])c[nH]c2c1 | -170.1 | -171.1
- CC(=O)Oc1ccc2c(c1)N=CC2[N+](=O)[O-]: CC(=O)Oc1ccc2c([N+](=O)[O-])c[nH]c2c1 | -64.3 | -62.7
- C=C(O)c1c[nH]c2cc(C#N)ccc12: CC(=O)c1c[nH]c2cc(C#N)ccc12 | -56.3 | -58.6
- CC(=O)C1C=Nc2cc(C#N)ccc21: CC(=O)c1c[nH]c2cc(C#N)ccc12 | -69.7 | -69.2
- C=C(O)C1C=Nc2cc(C#N)ccc21: CC(=O)c1c[nH]c2cc(C#N)ccc12 | -114.9 | -117.1
- CC(O)=C1C=Nc2cc(C#N)ccc21: CC(=O)c1c[nH]c2cc(C#N)ccc12 | -68.1 | -68.3
- C=C(O)c1c[nH]c2cc(C(F)(F)F)ccc12: CC(=O)c1c[nH]c2cc(C(F)(F)F)ccc12 | -56.8 | -59.0
- C=C(O)C1C=Nc2cc(C(F)(F)F)ccc21: CC(=O)c1c[nH]c2cc(C(F)(F)F)ccc12 | -114.5 | -117.0
- CC(O)=C1C=Nc2cc(C(F)(F)F)ccc21: CC(=O)c1c[nH]c2cc(C(F)(F)F)ccc12 | -68.4 | -68.8
- CC(=O)C1C=Nc2cc(C(F)(F)F)ccc21: CC(=O)c1c[nH]c2cc(C(F)(F)F)ccc12 | -68.7 | -68.6
- CC(=O)C1C=Nc2cc(C(=N)O)ccc21: CC(=O)c1c[nH]c2cc(C(N)=O)ccc12 | -116.3 | -117.7
- CC(=O)c1c[nH]c2cc(C(=N)O)ccc12: CC(=O)c1c[nH]c2cc(C(N)=O)ccc12 | -48.6 | -49.9
- C=C(O)C1=c2ccc(=C(N)O)cc2N=C1: CC(=O)c1c[nH]c2cc(C(N)=O)ccc12 | -205.0 | -205.8
- C=C(O)C1C=Nc2cc(C(N)=O)ccc21: CC(=O)c1c[nH]c2cc(C(N)=O)ccc12 | -115.2 | -117.6